Electron affinities of radicals (calculated, isolated molecules, 298.15 K, ±2 kJ/mol)

{"radical": "OCc1cccc([N]Cc2ccccc2)c1", "anion": "OCc1cccc([N-]Cc2ccccc2)c1", "electron_affinity_kj_per_mol": 195.8}
{"radical": "[O]Cc1cccc(NCc2ccccc2)c1", "anion": "[O-]Cc1cccc(NCc2ccccc2)c1", "electron_affinity_kj_per_mol": 206.7}
{"radical": "OCc1cccc([N]CS)c1", "anion": "OCc1cccc([N-]CS)c1", "electron_affinity_kj_per_mol": 213.3}
{"radical": "[O]Cc1cccc(NCS)c1", "anion": "[O-]Cc1cccc(NCS)c1", "electron_affinity_kj_per_mol": 216.6}
{"radical": "[O]c1cccc(NCBr)c1", "anion": "[O-]c1cccc(NCBr)c1", "electron_affinity_kj_per_mol": 243.8}
{"radical": "OCc1cccc(NC[S])c1", "anion": "OCc1cccc(NC[S-])c1", "electron_affinity_kj_per_mol": 247.3}